Conformers (calculated, isolated molecules, atoms numbered as in the SMILES, hydrogens last, from a machine-learned potential, ±0.1 kcal/mol):

O=C(O)[C@H]1CCC=C[C@H]1O

conformer	shape	ΔE (kcal/mol)
1	O1-C2-O3-H11 1°; O1-C2-C4-C5 -120°; C8-C9-O10-H20 -174°; hydrogen bond O10-H···O1 2.05 Å	0.00
2	O1-C2-O3-H11 -1°; O1-C2-C4-C5 -126°; C8-C9-O10-H20 65°; hydrogen bond O10-H···O1 2.02 Å	0.32
3	O1-C2-O3-H11 -3°; O1-C2-C4-C5 -4°; C8-C9-O10-H20 47°	1.09
4	O1-C2-O3-H11 1°; O1-C2-C4-C5 22°; C8-C9-O10-H20 -160°	1.51
5	O1-C2-O3-H11 -1°; O1-C2-C4-C5 24°; C8-C9-O10-H20 71°	2.33

O=C(O)[C@H]1CCC=C[C@H]1c1ccc(Cl)cc1

conformer	shape	ΔE (kcal/mol)
1	O1-C2-O3-H17 -1°; O1-C2-C4-C5 -10°; C8-C9-C10-C11 39°	0.00
2	O1-C2-O3-H17 1°; O1-C2-C4-C5 168°; C8-C9-C10-C11 36°	0.30
3	O1-C2-O3-H17 -1°; O1-C2-C4-C5 -58°; C8-C9-C10-C11 -145°	1.70
4	O1-C2-O3-H17 2°; O1-C2-C4-C5 110°; C8-C9-C10-C11 -151°	3.04
5	O1-C2-O3-H17 177°; O1-C2-C4-C5 -15°; C8-C9-C10-C11 -148°	5.55